Enthalpies of isomers, computed (gas phase, 298.15 K):

C6H12N2O2 (±0.2 kcal/mol):

isomer	relative enthalpy (kcal/mol)
CC(=O)N[C@@H]1O[C@@H]1N(C)C	0.0
CC(=O)N[C@@H]1O[C@H]1N(C)C	1.4

C6H12N2O2 (±0.5 kcal/mol):

isomer	relative enthalpy (kcal/mol)
CC(=O)N[C@@H](C)CC(N)=O	0.0
N[C@@H]1CCC[C@H](C(=O)O)N1	15.8
CC(=O)CC(=O)NCCN	21.7
COC(=O)N1CC[C@@H](N)C1	23.7
CN1CC[C@@H](C(N)=O)OC1	30.2
COC(=O)[C@@H]1NC[C@H](C)N1	36.0
C=CCNC(=O)OCCN	36.1
COC/N=C/CNC(C)=O	44.0

C5H10O2S (±0.18 kcal/mol):

isomer	relative enthalpy (kcal/mol)
OC[C@@H]1CSC[C@@H]1O	0.0
OC[C@@H]1CSC[C@H]1O	1.4

C5H8BBrO3 (±0.2 kcal/mol):

isomer	relative enthalpy (kcal/mol)
C=C(CO/C=C\Br)B(O)O	0.0
C=C(CO/C=C/Br)B(O)O	1.3